# Conformers, calculated (gas phase, atoms numbered as in the SMILES, hydrogens last, ±0.004 eV)

## C[C@@H](/N=C/c1cccnc1)[C@]1(Cl)CCCSC1

conformer,shape,ΔE (eV)
1,C1-C2-N3-C4 -104°; N3-C4-C5-C6 0°; C1-C2-C11-Cl12 67°; C2 on C11 equatorial; Cl12 on C11 axial,0.000
2,C1-C2-N3-C4 -104°; N3-C4-C5-C6 179°; C1-C2-C11-Cl12 67°; C2 on C11 equatorial; Cl12 on C11 axial,0.026
3,C1-C2-N3-C4 -104°; N3-C4-C5-C6 179°; C1-C2-C11-Cl12 -54°; C2 on C11 axial; Cl12 on C11 equatorial,0.029
4,C1-C2-N3-C4 -124°; N3-C4-C5-C6 -3°; C1-C2-C11-Cl12 172°; C2 on C11 equatorial; Cl12 on C11 axial,0.037
5,C1-C2-N3-C4 -125°; N3-C4-C5-C6 175°; C1-C2-C11-Cl12 172°; C2 on C11 equatorial; Cl12 on C11 axial,0.067

## C[C@@H](/N=C\c1cccnc1)[C@@]1(Cl)CCCSC1

conformer,shape,ΔE (eV)
1,C1-C2-N3-C4 -105°; N3-C4-C5-C6 40°; C1-C2-C11-Cl12 66°; C2 on C11 equatorial; Cl12 on C11 axial,0.000
2,C1-C2-N3-C4 -107°; N3-C4-C5-C6 -140°; C1-C2-C11-Cl12 66°; C2 on C11 equatorial; Cl12 on C11 axial,0.010
3,C1-C2-N3-C4 -119°; N3-C4-C5-C6 -124°; C1-C2-C11-Cl12 175°; C2 on C11 equatorial; Cl12 on C11 axial,0.057
4,C1-C2-N3-C4 -108°; N3-C4-C5-C6 45°; C1-C2-C11-Cl12 -55°; C2 on C11 equatorial; Cl12 on C11 axial,0.080

## C[C@@H](/N=C\c1cccnc1)[C@]1(Cl)CCCSC1

conformer,shape,ΔE (eV)
1,C1-C2-N3-C4 -106°; N3-C4-C5-C6 41°; C1-C2-C11-Cl12 67°; C2 on C11 equatorial; Cl12 on C11 axial,0.000
2,C1-C2-N3-C4 -118°; N3-C4-C5-C6 -124°; C1-C2-C11-Cl12 175°; C2 on C11 equatorial; Cl12 on C11 axial,0.035
3,C1-C2-N3-C4 -104°; N3-C4-C5-C6 -59°; C1-C2-C11-Cl12 178°; C2 on C11 equatorial; Cl12 on C11 axial,0.036
4,C1-C2-N3-C4 -110°; N3-C4-C5-C6 -135°; C1-C2-C11-Cl12 -56°; C2 on C11 equatorial; Cl12 on C11 axial,0.078
5,C1-C2-N3-C4 -92°; N3-C4-C5-C6 117°; C1-C2-C11-Cl12 -54°; C2 on C11 equatorial; Cl12 on C11 axial,0.106

## C[C@@H](/N=C/c1ncc(C#N)[nH]1)Oc1cc[nH]n1

conformer,shape,ΔE (eV)
1,C1-C2-N3-C4 118°; N3-C4-C5-N6 180°; C1-C2-O12-C13 158°; C2-O12-C13-C14 -177°,0.000
2,C1-C2-N3-C4 122°; N3-C4-C5-N6 180°; C1-C2-O12-C13 84°; C2-O12-C13-C14 179°,0.037
3,C1-C2-N3-C4 -123°; N3-C4-C5-N6 -180°; C1-C2-O12-C13 166°; C2-O12-C13-C14 174°,0.041

## C[C@@H](/N=C\c1ncc(C#N)[nH]1)Oc1cc[nH]n1

conformer,shape,ΔE (eV)
1,C1-C2-N3-C4 -113°; N3-C4-C5-N6 146°; C1-C2-O12-C13 161°; C2-O12-C13-C14 173°; hydrogen bond N11-H···N17 1.83 Å,0.000
2,C1-C2-N3-C4 88°; N3-C4-C5-N6 -176°; C1-C2-O12-C13 170°; C2-O12-C13-C14 -3°,0.143

## C[C@@H](/N=N/c1nccs1)[C@@H]1CC[C@@H](OCc2cnnnc2)C1

conformer,shape,ΔE (eV)
1,C1-C2-N3-N4 6°; N3-N4-C5-N6 -178°; C1-C2-C10-C11 -61°; C12-C13-O14-C15 -175°; C13-O14-C15-C16 70°,0.000
2,C1-C2-N3-N4 -115°; N3-N4-C5-N6 -179°; C1-C2-C10-C11 -178°; C12-C13-O14-C15 -74°; C13-O14-C15-C16 -73°,0.110
3,C1-C2-N3-N4 4°; N3-N4-C5-N6 -20°; C1-C2-C10-C11 -62°; C12-C13-O14-C15 -171°; C13-O14-C15-C16 70°,0.121
4,C1-C2-N3-N4 -119°; N3-N4-C5-N6 -180°; C1-C2-C10-C11 68°; C12-C13-O14-C15 -177°; C13-O14-C15-C16 68°,0.182
5,C1-C2-N3-N4 -123°; N3-N4-C5-N6 32°; C1-C2-C10-C11 -56°; C12-C13-O14-C15 -170°; C13-O14-C15-C16 171°,0.210